Calculated bond strengths of NCC1(Cl)CCSC1 (isolated molecules, 298.15 K, from a machine-learned potential, ±0.5 kcal/mol)

bond: radicals formed, bond dissociation enthalpy (kcal/mol)
C-C: [CH2]N + Cl[C]1CCSC1, 81.6
C-Cl: NC[C]1CCSC1 + chlorine atom ([Cl]), 85.1
C-N: amino radical ([NH2]) + [CH2]C1(Cl)CCSC1, 86.8
C-H: NCC1(Cl)[CH]SCC1 + hydrogen atom ([H]), 88.6
C-H: N[CH]C1(Cl)CCSC1 + hydrogen atom ([H]), 90.7
C-H: NCC1(Cl)C[CH]SC1 + hydrogen atom ([H]), 91.2
C-H: NCC1(Cl)[CH]CSC1 + hydrogen atom ([H]), 98.1
N-H: [NH]CC1(Cl)CCSC1 + hydrogen atom ([H]), 100.2